Electron affinities of radicals, computed (isolated molecules, 298.15 K, ±2 kJ/mol):

radical: anion | electron affinity (kJ/mol)
CC(C)(C)c1cc(S([NH])(=O)=O)ccn1: CC(C)(C)c1cc(S([NH-])(=O)=O)ccn1 | 351.3